Heats of reaction (calculated, isolated molecules, 298.15 K, machine-learned potential, ±0.03 eV)

reaction: type, heat of reaction (eV)
- NNC1CC(Br)NN1 -> NNC1C=CNN1 + Br: loss of hydrogen bromide, 0.695
- NNC1CC(Br)NN1 + ClCl -> NNC1(Cl)CC(Br)NN1 + Cl: chlorination of a saturated carbon, -1.418
- NNC1CC(N)(CO)C1 + [H][H] -> CC(N)(CO)CCNN: opening of the four-membered ring with hydrogen, -1.405
- NNC1CC(N)(CO)C1 + ClCl -> NNC1CC(N)(CO)C1Cl + Cl: chlorination of a saturated carbon, -1.297
- NNC1CC1NCCO -> C=CNC1CC1NN + O: loss of water, 0.224
- NNC1CC1NCCO + C -> CCO + CNC1CC1NN: exchange of groups with methane, 0.260
- NNC1CCC1 + [H][H] -> CCC(C)NN: opening of the four-membered ring with hydrogen, -1.512
- NNC1CCC1 + ClCl -> NNC1CC(Cl)C1 + Cl: chlorination of a saturated carbon, -1.388
- NNC1CCC1O + [H][H] -> CC(O)C(C)NN: opening of the four-membered ring with hydrogen, -1.502
- NNC1CCC1O -> NNC1C=CC1 + O: loss of water, 0.734
- NNC1CCC2CCC21 + ClCl -> NNC1CCC2C(Cl)CC12 + Cl: chlorination of a saturated carbon, -1.356
- NNC1CCC2CCC21 + ClCl -> NNC1CC(Cl)C2CCC12 + Cl: chlorination of a saturated carbon, -1.353
- NNC1CCCC(F)C1 + ClCl -> NNC1CCCC(F)(Cl)C1 + Cl: chlorination of a saturated carbon, -1.436
- NNC1CCCC(F)C1 + ClCl -> NNC1CCC(Cl)C(F)C1 + Cl: chlorination of a saturated carbon, -1.307
- NNC1CCCC1 + ClCl -> NNC1(Cl)CCCC1 + Cl: chlorination of a saturated carbon, -1.622
- NNC1CCCC1 + ClCl -> NNC1CCCC1Cl + Cl: chlorination of a saturated carbon, -1.430
- NNC1CCCCC1O + ClCl -> NNC1CCC(Cl)CC1O + Cl: chlorination of a saturated carbon, -1.330
- NNC1CCCCC1O + ClCl -> NNC1(Cl)CCCCC1O + Cl: chlorination of a saturated carbon, -1.601
- NNC1CCCCCN1 + ClCl -> NNC1CC(Cl)CCCN1 + Cl: chlorination of a saturated carbon, -1.396
- NNC1CCCCCN1 + ClCl -> NNC1CCC(Cl)CCN1 + Cl: chlorination of a saturated carbon, -1.337
- NNC1CCCCCO1 + ClCl -> NNC1CCCC(Cl)CO1 + Cl: chlorination of a saturated carbon, -1.299
- NNC1CCCCCO1 + ClCl -> NNC1CCC(Cl)CCO1 + Cl: chlorination of a saturated carbon, -1.394